## Conformers, calculated (isolated molecules, atoms numbered as in the SMILES, hydrogens last, from a machine-learned potential, ±0.4 kJ/mol)

### N#Cc1cc(C(=O)N[C@H]2CN[C@@H](S)OC2)nc(/C(Br)=N\O)n1

conformer,shape,relative energy (kJ/mol)
1,C4-C5-C6-O7 1°; C5-C6-N8-C9 -178°; C6-N8-C9-C10 80°; N11-C12-S13-H30 -51°; N16-C17-C18-Br19 69°; N8 on C9 axial; S13 on C12 equatorial,0.00
2,C4-C5-C6-O7 4°; C5-C6-N8-C9 -179°; C6-N8-C9-C10 84°; N11-C12-S13-H30 162°; N16-C17-C18-Br19 107°; N8 on C9 axial; S13 on C12 equatorial,0.04
3,C4-C5-C6-O7 -2°; C5-C6-N8-C9 179°; C6-N8-C9-C10 138°; N11-C12-S13-H30 170°; N16-C17-C18-Br19 -109°; N8 on C9 equatorial; S13 on C12 axial,4.13
4,C4-C5-C6-O7 -1°; C5-C6-N8-C9 178°; C6-N8-C9-C10 148°; N11-C12-S13-H30 -40°; N16-C17-C18-Br19 -102°; N8 on C9 equatorial; S13 on C12 axial,7.46
5,C4-C5-C6-O7 0°; C5-C6-N8-C9 -172°; C6-N8-C9-C10 73°; N11-C12-S13-H30 -53°; N16-C17-C18-Br19 62°,23.20

### COC(=O)/C=C/N(C)CCF

conformer,shape,relative energy (kJ/mol)
1,C1-O2-C3-O4 0°; O2-C3-C5-C6 -180°; C5-C6-N7-C8 4°; C6-N7-C9-C10 -84°; N7-C9-C10-F11 -65°,0.00
2,C1-O2-C3-O4 0°; O2-C3-C5-C6 -179°; C5-C6-N7-C8 -171°; C6-N7-C9-C10 -79°; N7-C9-C10-F11 -67°,1.14
3,C1-O2-C3-O4 1°; O2-C3-C5-C6 179°; C5-C6-N7-C8 -4°; C6-N7-C9-C10 89°; N7-C9-C10-F11 177°,4.54
4,C1-O2-C3-O4 0°; O2-C3-C5-C6 1°; C5-C6-N7-C8 3°; C6-N7-C9-C10 -83°; N7-C9-C10-F11 -65°,4.72
5,C1-O2-C3-O4 0°; O2-C3-C5-C6 179°; C5-C6-N7-C8 171°; C6-N7-C9-C10 81°; N7-C9-C10-F11 179°,6.60

### COC(=O)/C=C\N(C)CCF

conformer,shape,relative energy (kJ/mol)
1,C1-O2-C3-O4 0°; O2-C3-C5-C6 176°; C5-C6-N7-C8 173°; C6-N7-C9-C10 100°; N7-C9-C10-F11 71°,0.00
2,C1-O2-C3-O4 1°; O2-C3-C5-C6 -169°; C5-C6-N7-C8 17°; C6-N7-C9-C10 102°; N7-C9-C10-F11 68°,8.66
3,C1-O2-C3-O4 -1°; O2-C3-C5-C6 170°; C5-C6-N7-C8 -17°; C6-N7-C9-C10 -97°; N7-C9-C10-F11 -178°,8.75
4,C1-O2-C3-O4 1°; O2-C3-C5-C6 -167°; C5-C6-N7-C8 18°; C6-N7-C9-C10 -82°; N7-C9-C10-F11 -65°,12.05

### CO[C@H]1C[C@@H]1/C=C/C(C)C

conformer,shape,relative energy (kJ/mol)
1,C1-O2-C3-C4 83°; C4-C5-C6-C7 19°; C6-C7-C8-C9 -120°,0.00
2,C1-O2-C3-C4 -153°; C4-C5-C6-C7 11°; C6-C7-C8-C9 0°,0.59
3,C1-O2-C3-C4 83°; C4-C5-C6-C7 18°; C6-C7-C8-C9 -3°,1.42
4,C1-O2-C3-C4 83°; C4-C5-C6-C7 20°; C6-C7-C8-C9 1°,1.64
5,C1-O2-C3-C4 -153°; C4-C5-C6-C7 -98°; C6-C7-C8-C9 119°,1.89

### C#C[C@H]1CN[C@](O)(Cl)[C@]2(CC)NCN[C@@H]12

conformer,shape,relative energy (kJ/mol)
1,N5-C6-O7-H21 -166°; C6-C9-C10-C11 178°; C2 on C3 axial; O7 on C6 equatorial; Cl8 on C6 axial; C10 on C9 axial; N12 on C9 equatorial; N14 on C15 equatorial,0.00
2,N5-C6-O7-H21 -36°; C6-C9-C10-C11 -87°,6.96
3,N5-C6-O7-H21 -167°; C6-C9-C10-C11 -91°,8.50
4,N5-C6-O7-H21 45°; C6-C9-C10-C11 -91°; C2 on C3 axial; O7 on C6 equatorial; Cl8 on C6 axial; C10 on C9 axial; N12 on C9 equatorial; N14 on C15 equatorial,9.46
5,N5-C6-O7-H21 -164°; C6-C9-C10-C11 -174°,14.32